Electron affinities of radicals, computed (gas phase, 298.15 K, ±2 kJ/mol):

radical: anion; electron affinity (kJ/mol)
- CC(C)[N]C(N)=O: CC(C)[N-]C(N)=O; 239
- CC(C)NC([NH])=O: CC(C)NC([NH-])=O; 245
- [CH2]S(=O)(=O)CC=Cc1cccc(C2CC2)c1: [CH2-]S(=O)(=O)CC=Cc1cccc(C2CC2)c1; 230
- CS(=O)(=O)[CH]C=Cc1cccc(C2CC2)c1: CS(=O)(=O)[CH-]C=Cc1cccc(C2CC2)c1; 212
- CCC(C)(C)[O]: CCC(C)(C)[O-]; 191
- [NH]CCNc1cccc(Br)c1: [NH-]CCNc1cccc(Br)c1; 152
- NCC[N]c1cccc(Br)c1: NCC[N-]c1cccc(Br)c1; 208
- [O]CNc1cccnc1: [O-]CNc1cccnc1; 253
- OC[N]c1cccnc1: OC[N-]c1cccnc1; 207